**Calculated geometry and vibrations (gas phase, Å, at the energy minimum)**

**COc1ccc(C(=C=O)CCC#N)cc1, C12H11NO2**

26
COc1ccc(C(=C=O)CCC#N)cc1
C -0.678 -0.241 -0.159
C 0.152 0.160 0.883
C 0.126 3.071 -0.445
H -0.126 -3.405 -2.715
C 0.424 -2.378 -0.296
C 1.136 -0.740 1.320
N -1.161 4.925 -1.771
H 0.093 -5.054 -2.092
H 1.814 -0.451 2.114
C -0.678 2.638 0.789
H -0.792 3.487 1.461
H 2.026 -2.680 1.087
H -1.685 2.350 0.482
C -0.548 -1.497 -0.753
H -1.453 0.420 -0.524
C -0.220 -4.047 -1.838
H 1.100 3.453 -0.140
O 0.857 1.903 3.795
C -0.575 4.108 -1.201
C 0.457 1.707 2.720
O 0.639 -3.622 -0.798
H -1.260 -4.061 -1.508
H 0.301 2.219 -1.101
C -0.006 1.491 1.502
C 1.267 -1.990 0.749
H -1.211 -1.765 -1.560

Frequencies (harmonic, cm-1): 28, 37, 57, 90, 99, 106, 144, 176, 204, 254, 282, 316, 367, 373, 417, 419, 440, 492, 514, 525, 553, 640, 651, 714, 735, 773, 819, 822, 844, 941, 947, 973, 991, 1027, 1037, 1068, 1088, 1135, 1183, 1197, 1203, 1214, 1273, 1284, 1292, 1316, 1327, 1343, 1378, 1417, 1458, 1480, 1482, 1501, 1507, 1517, 1556, 1623, 1664, 2170, 2296, 3022, 3051, 3070, 3091, 3099, 3122, 3160, 3169, 3184, 3207, 3221
Zero-point energy: 127.5 kcal/mol
Entropy at 298.15 K (vibrations below 60 cm^-1 counted as 60): 505.7 J/(mol K)
Rotational constants (GHz): 0.851, 0.320, 0.242

**COc1ccc(C(=C=O)CCCO)cc1, C12H14O3**

29
COc1ccc(C(=C=O)CCCO)cc1
H 0.292 -1.290 -1.177
C 2.092 0.635 1.627
H -1.498 0.273 -1.770
H 2.665 -0.805 -1.392
C -1.997 -0.471 2.007
C -3.224 1.092 -0.839
H -4.943 1.331 0.057
O 4.129 0.533 0.485
C 0.055 -0.343 0.736
H 4.497 0.550 -1.557
H -3.387 1.820 -1.637
C -2.207 -1.160 -0.306
H 0.211 0.705 2.617
C -2.447 -0.090 -1.373
O -2.550 -0.310 3.020
O -4.467 0.604 -0.343
C 0.781 -0.745 -0.381
H 5.893 0.423 -0.464
C 4.872 0.099 -0.636
C -1.378 -0.659 0.857
H 2.617 1.176 2.401
C 0.743 0.363 1.737
H -3.171 -1.510 0.060
H -3.004 -0.535 -2.201
H 4.845 -0.988 -0.729
C 2.144 -0.471 -0.508
H -2.659 1.578 -0.038
C 2.805 0.218 0.500
H -1.710 -2.024 -0.751

Frequencies (harmonic, cm-1): 23, 35, 45, 71, 97, 108, 140, 154, 217, 246, 259, 290, 310, 348, 375, 413, 421, 439, 500, 511, 520, 573, 640, 652, 671, 727, 805, 815, 820, 841, 875, 937, 941, 971, 1017, 1032, 1055, 1082, 1091, 1110, 1135, 1180, 1183, 1203, 1214, 1238, 1267, 1276, 1284, 1320, 1324, 1344, 1363, 1388, 1418, 1454, 1458, 1480, 1480, 1497, 1506, 1518, 1526, 1556, 1623, 1665, 2162, 3014, 3019, 3039, 3047, 3058, 3086, 3091, 3111, 3158, 3164, 3191, 3204, 3219, 3863
Zero-point energy: 149.4 kcal/mol
Entropy at 298.15 K (vibrations below 60 cm^-1 counted as 60): 516.2 J/(mol K)
Rotational constants (GHz): 1.229, 0.286, 0.252

**COc1ccc(C(=C=O)CCF)cc1, C11H11FO2**

25
COc1ccc(C(=C=O)CCF)cc1
H -4.219 -1.148 0.297
C 1.974 2.063 -0.922
H 1.409 -0.657 2.268
H -4.449 -2.872 0.659
H 2.750 2.811 -0.767
F 2.373 1.985 -3.256
C -0.524 -1.391 1.775
C 2.727 1.292 1.248
C 1.789 1.224 0.321
O 3.554 1.364 2.063
H -0.558 -2.094 2.595
C -3.747 -2.132 0.291
H -3.450 -2.385 -0.728
C -1.613 -1.325 0.902
C 0.624 0.341 0.521
H -0.475 1.087 -1.169
C -0.469 0.395 -0.338
C 2.346 1.201 -2.111
O -2.640 -2.173 1.171
H 1.053 2.605 -1.143
C -1.582 -0.429 -0.158
H -2.405 -0.353 -0.852
H 1.622 0.404 -2.270
C 0.573 -0.577 1.583
H 3.336 0.764 -1.980

Frequencies (harmonic, cm-1): 28, 51, 66, 96, 107, 120, 165, 202, 254, 289, 310, 311, 400, 416, 421, 447, 511, 516, 554, 641, 651, 720, 731, 800, 820, 821, 841, 941, 971, 1000, 1029, 1056, 1081, 1082, 1105, 1137, 1183, 1205, 1214, 1234, 1273, 1284, 1312, 1316, 1328, 1346, 1411, 1430, 1460, 1480, 1500, 1507, 1517, 1528, 1557, 1624, 1666, 2167, 3020, 3052, 3067, 3088, 3099, 3127, 3159, 3166, 3190, 3207, 3221
Zero-point energy: 123.8 kcal/mol
Entropy at 298.15 K (vibrations below 60 cm^-1 counted as 60): 486.9 J/(mol K)
Rotational constants (GHz): 1.075, 0.355, 0.276

**COc1ccc(C(=C=O)COC(F)(F)F)cc1, C11H9F3O3**

26
COc1ccc(C(=C=O)COC(F)(F)F)cc1
O 2.788 -0.731 -2.569
H -3.289 0.953 1.608
C -2.080 -0.136 0.213
C -2.241 0.752 1.396
C -1.507 0.886 3.621
C 0.481 -1.052 -2.408
H 4.215 -0.718 -1.062
C 1.603 0.072 -0.600
H 2.493 0.461 -0.131
C -0.796 -0.290 -0.495
O -4.090 -1.391 -0.529
C 3.989 -0.232 -2.013
H 4.769 -0.460 -2.731
H 0.371 0.659 1.040
H 3.935 0.848 -1.864
F -2.654 1.462 4.004
C 0.382 0.193 0.065
H -1.623 -1.295 -2.218
F -0.638 1.885 3.401
C 1.656 -0.554 -1.839
H -1.719 1.693 1.230
F -1.050 0.159 4.623
C -3.149 -0.814 -0.174
O -1.658 0.096 2.553
H 0.536 -1.532 -3.375
C -0.723 -0.915 -1.748

Frequencies (harmonic, cm-1): 19, 25, 39, 60, 89, 100, 121, 141, 187, 220, 247, 282, 293, 380, 412, 419, 426, 442, 461, 512, 521, 552, 622, 627, 640, 651, 672, 727, 750, 820, 824, 840, 888, 943, 968, 970, 1028, 1040, 1076, 1097, 1138, 1182, 1183, 1206, 1214, 1253, 1274, 1284, 1302, 1318, 1328, 1348, 1408, 1433, 1467, 1480, 1507, 1516, 1518, 1559, 1626, 1666, 2177, 3022, 3065, 3091, 3126, 3160, 3165, 3198, 3207, 3223
Zero-point energy: 116.9 kcal/mol
Entropy at 298.15 K (vibrations below 60 cm^-1 counted as 60): 532.3 J/(mol K)
Rotational constants (GHz): 0.677, 0.241, 0.186